**Conformers, computed (isolated molecules, atoms numbered as in the SMILES, hydrogens last, ±0.4 kJ/mol)**

CC[C@]1(C(C)C)C[C@@H](F)C[C@@H]1C:

conformer	shape	relative energy (kJ/mol)
1	C1-C2-C3-C4 55°; C2-C3-C4-C5 -177°	0.00
2	C1-C2-C3-C4 175°; C2-C3-C4-C5 71°	5.13
3	C1-C2-C3-C4 -41°; C2-C3-C4-C5 -64°	7.17
4	C1-C2-C3-C4 -47°; C2-C3-C4-C5 -157°	19.54
5	C1-C2-C3-C4 -44°; C2-C3-C4-C5 -151°	24.58

CC[C@]1(C(C)C)CC[C@H]2[C@H]3[C@H](N)[C@@H](NO)N[C@@H]3O[C@@H]2CC1:

conformer	shape	relative energy (kJ/mol)
1	C1-C2-C3-C4 55°; C2-C3-C4-C5 53°; C10-C11-N12-H41 -47°; C11-C13-N14-O15 -166°; C13-N14-O15-H45 -96°	0.00
2	C1-C2-C3-C4 58°; C2-C3-C4-C5 46°; C10-C11-N12-H41 67°; C11-C13-N14-O15 174°; C13-N14-O15-H45 120°	5.59
3	C1-C2-C3-C4 174°; C2-C3-C4-C5 -59°; C10-C11-N12-H41 70°; C11-C13-N14-O15 77°; C13-N14-O15-H45 48°; hydrogen bond O15-H···N16 2.12 Å	6.85
4	C1-C2-C3-C4 58°; C2-C3-C4-C5 171°; C10-C11-N12-H41 -176°; C11-C13-N14-O15 -71°; C13-N14-O15-H45 131°	7.46
5	C1-C2-C3-C4 -63°; C2-C3-C4-C5 -41°; C10-C11-N12-H41 69°; C11-C13-N14-O15 68°; C13-N14-O15-H45 -129°	10.31

CC[C@]1(C(C)C)CC[C@H]2[C@@H]3[C@@H](N)[C@H](NO)N[C@@H]3O[C@@H]2CC1:

conformer	shape	relative energy (kJ/mol)
1	C1-C2-C3-C4 -58°; C2-C3-C4-C5 84°; C10-C11-N12-H41 -178°; C11-C13-N14-O15 52°; C13-N14-O15-H45 125°; hydrogen bond N14-H···O18 2.28 Å	0.00
2	C1-C2-C3-C4 56°; C2-C3-C4-C5 -173°; C10-C11-N12-H41 173°; C11-C13-N14-O15 178°; C13-N14-O15-H45 88°	6.61
3	C1-C2-C3-C4 176°; C2-C3-C4-C5 53°; C10-C11-N12-H41 -61°; C11-C13-N14-O15 42°; C13-N14-O15-H45 127°	6.77
4	C1-C2-C3-C4 177°; C2-C3-C4-C5 -60°; C10-C11-N12-H41 177°; C11-C13-N14-O15 179°; C13-N14-O15-H45 -127°	11.08
5	C1-C2-C3-C4 -53°; C2-C3-C4-C5 179°; C10-C11-N12-H41 -64°; C11-C13-N14-O15 55°; C13-N14-O15-H45 125°	13.23

CC[C@]1(C(C)C)CC[C@@H]2[C@H]3[C@H](N)[C@H](NO)N[C@H]3O[C@H]2CC1:

conformer	shape	relative energy (kJ/mol)
1	C1-C2-C3-C4 -53°; C2-C3-C4-C5 -180°; C10-C11-N12-H41 165°; C11-C13-N14-O15 -82°; C13-N14-O15-H45 68°; hydrogen bond O15-H···N12 1.99 Å; hydrogen bond N16-H···O15 2.13 Å	0.00
2	C1-C2-C3-C4 -179°; C2-C3-C4-C5 -54°; C10-C11-N12-H41 -170°; C11-C13-N14-O15 -79°; C13-N14-O15-H45 -31°; hydrogen bond O15-H···N16 2.04 Å	1.69
3	C1-C2-C3-C4 57°; C2-C3-C4-C5 -83°; C10-C11-N12-H41 -171°; C11-C13-N14-O15 -79°; C13-N14-O15-H45 -31°; hydrogen bond O15-H···N16 2.04 Å	8.13
4	C1-C2-C3-C4 165°; C2-C3-C4-C5 170°; C10-C11-N12-H41 74°; C11-C13-N14-O15 80°; C13-N14-O15-H45 -130°	11.66
5	C1-C2-C3-C4 58°; C2-C3-C4-C5 48°; C10-C11-N12-H41 -51°; C11-C13-N14-O15 160°; C13-N14-O15-H45 108°	13.00